Reaction thermochemistry, computed (gas phase, 298.15 K, from a machine-learned potential, ±0.03 eV)

reaction: type, heat of reaction (eV)
O=C(O)c1nc(F)cs1 + CN ⇌ CNC(=O)c1nc(F)cs1 + O: condensation of the acid with methylamine, -0.507
O=C(O)c1nc(F)cs1 + CO ⇌ COC(=O)c1nc(F)cs1 + O: esterification with methanol, -0.183
O=C(O)c1nc(F)cs1 + O[N+](=O)[O-] ⇌ O=C(O)c1nc(F)c([N+](=O)[O-])s1 + O: nitration of the aromatic ring with nitric acid, -0.790
O=C(O)c1nc(F)cs1 + ClCl ⇌ O=C(O)c1nc(F)c(Cl)s1 + Cl: chlorination of the aromatic ring, -0.968
O=C(O)c1nc(F)cs1 ⇌ Fc1cscn1 + O=C=O: loss of carbon dioxide, -0.273
NCSC(=O)CBr + OO ⇌ NCS(=O)C(=O)CBr + O: oxidation of the sulfur atom with hydrogen peroxide, -1.757
NCSC(=O)CBr + Cl ⇌ NCSC(=O)CCl + Br: exchange of bromine for chlorine, 0.126
NCSC(=O)CBr + ClCl ⇌ NCSC(=O)C(Cl)Br + Cl: chlorination of a saturated carbon, -1.008
NCSC(=O)CBr + ClCl ⇌ NC(Cl)SC(=O)CBr + Cl: chlorination of a saturated carbon, -1.171
NCSC(=O)CBr + N ⇌ NCSC(=O)CN + Br: exchange of bromine for amino, 0.046
NCSC(=O)CBr + C ⇌ CCBr + NCSC=O: exchange of groups with methane, 0.231
CC#C[Si](C)(C)C + ClCl ⇌ C[Si](C)(C)C#CCCl + Cl: chlorination of a saturated carbon, -1.031
CC#C[Si](C)(C)C + C ⇌ C#C[Si](C)(C)C + CC: exchange of groups with methane, 0.338
CC#C[Si](C)(C)C + ClCl ⇌ CC#C[Si](C)(C)CCl + Cl: chlorination of a saturated carbon, -1.117
CC#C[Si](C)(C)C + [H][H] ⇌ CC=C[Si](C)(C)C: hydrogenation of the C#C bond to C=C, -1.312
O=C(O)C1NCC1Cl + C ⇌ CC1NCC1Cl + O=CO: exchange of groups with methane, 0.269
O=C(O)C1NCC1Cl + CO ⇌ COC(=O)C1NCC1Cl + O: esterification with methanol, -0.201
O=C(O)C1NCC1Cl + ClCl ⇌ O=C(O)C1NCC1(Cl)Cl + Cl: chlorination of a saturated carbon, -1.145
O=C(O)C1NCC1Cl ⇌ ClC1CNC1 + O=C=O: loss of carbon dioxide, -0.232
O=C(O)C1NCC1Cl ⇌ O=C(O)C1=CCN1 + Cl: loss of hydrogen chloride, 0.726
O=C(O)C1NCC1Cl + O ⇌ O=C(O)C1NCC1O + Cl: exchange of chlorine for hydroxyl, 0.097
O=C(O)C1NCC1Cl + CN ⇌ CNC(=O)C1NCC1Cl + O: condensation of the acid with methylamine, -0.406
O=C(O)C1NCC1Cl + ClCl ⇌ O=C(O)C1NC(Cl)C1Cl + Cl: chlorination of a saturated carbon, -1.367
O=CCC=NCC=O + CO ⇌ COC(O)CC=NCC=O: addition of methanol to the carbonyl group, -0.633
O=CCC=NCC=O + [H][H] ⇌ O=CCN=CCCO: hydrogenation of the C=O bond, -0.889
O=CCC=NCC=O + O ⇌ O=CCC=NCC(O)O: hydration of the carbonyl group, -0.450
O=CCC=NCC=O + [H][H] ⇌ O=CCCNCC=O: hydrogenation of the C=N bond, -0.991
O=CCC=NCC=O + [H][H] ⇌ O=CCC=NCCO: hydrogenation of the C=O bond, -0.869
O=CCC=NCC=O + NO ⇌ O=CCC=NCC=NO + O: oxime formation, -0.550
O=CCC=NCC=O + C ⇌ C=O + CCC=NCC=O: exchange of groups with methane, 0.384
O=CCC=NCC=O + ClCl ⇌ O=CCC=NC(Cl)C=O + Cl: chlorination of a saturated carbon, -1.204
NC(=O)c1ccc(N)s1 + C ⇌ Cc1ccc(N)s1 + NC=O: exchange of groups with methane, 0.433
NC(=O)c1ccc(N)s1 + O ⇌ N + Nc1ccc(C(=O)O)s1: hydrolysis of the C(=O)-N bond, -0.005
NC(=O)c1ccc(N)s1 + O[N+](=O)[O-] ⇌ NC(=O)c1sc(N)cc1[N+](=O)[O-] + O: nitration of the aromatic ring with nitric acid, -1.188
NC(=O)c1ccc(N)s1 + ClCl ⇌ NC(=O)c1sc(N)cc1Cl + Cl: chlorination of the aromatic ring, -1.248
NC(=O)c1ccc(N)s1 + O[N+](=O)[O-] ⇌ NC(=O)c1cc([N+](=O)[O-])c(N)s1 + O: nitration of the aromatic ring with nitric acid, -1.504
NC(=O)c1ccc(N)s1 + ClCl ⇌ NC(=O)c1cc(Cl)c(N)s1 + Cl: chlorination of the aromatic ring, -1.257
[SiH3]n1cccc1 + ClCl ⇌ [SiH3]n1ccc(Cl)c1 + Cl: chlorination of the aromatic ring, -1.184
[SiH3]n1cccc1 + O[N+](=O)[O-] ⇌ O=[N+]([O-])c1cccn1[SiH3] + O: nitration of the aromatic ring with nitric acid, -1.463
[SiH3]n1cccc1 + O[N+](=O)[O-] ⇌ O=[N+]([O-])c1ccn([SiH3])c1 + O: nitration of the aromatic ring with nitric acid, -1.317
[SiH3]n1cccc1 + ClCl ⇌ [SiH3]n1cccc1Cl + Cl: chlorination of the aromatic ring, -1.215
OCc1ccc(F)cn1 + O[N+](=O)[O-] ⇌ O=[N+]([O-])c1cc(CO)ncc1F + O: nitration of the aromatic ring with nitric acid, -0.892
OCc1ccc(F)cn1 + ClCl ⇌ OC(Cl)c1ccc(F)cn1 + Cl: chlorination of a saturated carbon, -1.447
OCc1ccc(F)cn1 + O[N+](=O)[O-] ⇌ O=[N+]([O-])c1cc(F)cnc1CO + O: nitration of the aromatic ring with nitric acid, -1.079
OCc1ccc(F)cn1 ⇌ O=Cc1ccc(F)cn1 + [H][H]: loss of hydrogen from the alcohol, 0.732
OCc1ccc(F)cn1 + ClCl ⇌ OCc1ccc(F)c(Cl)n1 + Cl: chlorination of the aromatic ring, -1.225
OCc1ccc(F)cn1 + ClCl ⇌ OCc1ncc(F)cc1Cl + Cl: chlorination of the aromatic ring, -1.222
O=C(CBr)CC1CC1 + C ⇌ CCC1CC1 + O=CCBr: exchange of groups with methane, 0.426
O=C(CBr)CC1CC1 + ClCl ⇌ O=C(CBr)CC1CC1Cl + Cl: chlorination of a saturated carbon, -1.238
O=C(CBr)CC1CC1 + ClCl ⇌ O=C(CC1CC1)C(Cl)Br + Cl: chlorination of a saturated carbon, -1.098
O=C(CBr)CC1CC1 + [H][H] ⇌ OC(CBr)CC1CC1: hydrogenation of the C=O bond, -0.786
O=C(CBr)CC1CC1 + Cl ⇌ O=C(CCl)CC1CC1 + Br: exchange of bromine for chlorine, 0.114
O=C(CBr)CC1CC1 + NO ⇌ ON=C(CBr)CC1CC1 + O: oxime formation, -0.537
O=C(CBr)CC1CC1 + [H][H] ⇌ CC(C)CC(=O)CBr: opening of the three-membered ring with hydrogen, -1.661
O=C(CBr)CC1CC1 + CN ⇌ CN=C(CBr)CC1CC1 + O: imine formation with methylamine, -0.084
COCC(C)C(C)C + ClCl ⇌ COCC(C)C(C)CCl + Cl: chlorination of a saturated carbon, -1.296
COCC(C)C(C)C + ClCl ⇌ COCC(C)C(C)(C)Cl + Cl: chlorination of a saturated carbon, -1.431
COCC(C)C(C)C + C ⇌ CC(C)C(C)C + COC: exchange of groups with methane, 0.245
COCC(C)C(C)C + C ⇌ CC + COCCC(C)C: exchange of groups with methane, 0.124